# Proton affinities (computed, isolated molecules, 298.15 K, ±2 kJ/mol)

## CS(=O)CC(=O)OCC1CO1

ion formed: atom; proton affinity (kJ/mol)
CS(=[OH+])CC(=O)OCC1CO1: O; 922

## CS(=O)CC(=O)OCCF

CS(=[OH+])CC(=O)OCCF: O; 901

## CS(=O)COC(=O)CN

CS(=O)COC(=O)C[NH3+]: N; 945
CS(=O)COC(=[OH+])CN: O; 887

## CS(=O)COC(=O)Cc1ccc(Cl)cc1

CS(=[OH+])COC(=O)Cc1ccc(Cl)cc1: O; 909